Distorted molecules: computed positions (Å) and forces (kcal/mol/Å, ±0.2); atoms in the order of the SMILES, hydrogens last

**C[Si](C)(C)/C(O)=C\C(=O)CC(N)=O**

Energy above the relaxed shape: 3.6 kcal/mol

28
positions, forces
C 2.226 2.485 1.139 -0.2 0.4 0.0
Si 0.786 1.469 0.472 0.0 2.4 0.5
C -0.489 1.403 1.825 -11.2 50.5 15.6
C 0.233 2.294 -1.101 0.2 0.0 -0.4
C 1.598 -0.237 0.148 0.3 0.5 0.3
O 2.921 -0.346 0.433 -0.2 -0.4 -0.1
C 1.011 -1.357 -0.331 0.1 -1.1 -0.1
C -0.396 -1.385 -0.682 0.3 -0.5 -0.4
O -1.121 -0.399 -0.557 -0.6 0.4 0.3
C -0.930 -2.683 -1.254 0.4 0.1 0.0
C -2.297 -3.140 -0.760 -0.3 -0.9 0.2
N -3.245 -2.176 -0.688 -0.3 -0.3 0.3
O -2.506 -4.313 -0.518 0.0 1.0 -0.2
H 2.629 2.097 2.078 0.1 -0.2 0.1
H 1.865 3.493 1.353 0.0 -0.4 -0.1
H 3.045 2.597 0.424 0.1 -0.1 0.0
H -0.749 2.522 2.177 12.9 -56.2 -17.6
H -0.101 0.868 2.692 -0.5 2.0 1.0
H -1.406 0.919 1.501 -1.0 1.8 0.6
H -0.588 1.762 -1.573 -0.1 0.0 -0.1
H -0.095 3.312 -0.878 0.2 -0.1 0.1
H 1.061 2.363 -1.808 -0.3 -0.1 0.2
H 3.244 0.494 0.770 0.1 0.3 0.1
H 1.602 -2.256 -0.457 -0.1 0.3 0.1
H -0.239 -3.502 -1.083 -0.2 0.1 0.0
H -1.011 -2.534 -2.335 0.0 0.0 0.0
H -2.944 -1.214 -0.682 0.0 0.1 0.0
H -4.124 -2.434 -0.276 0.4 0.2 -0.2

**CC(C)[C@@H]1CCC=C1[S@](C)=O**

Energy above the relaxed shape: 10.0 kcal/mol

27
positions, forces
C 1.560 0.539 -1.553 -44.2 -46.9 10.8
C 1.456 0.157 -0.066 22.5 27.8 -4.1
C 2.605 -0.751 0.310 -4.4 -14.2 44.8
C 0.148 -0.465 0.333 -44.9 26.9 14.5
C -0.321 -1.671 -0.449 30.1 -12.9 -38.3
C -1.369 -1.154 -1.450 -22.7 -41.9 -38.0
C -1.838 0.124 -0.898 -13.1 5.3 -2.6
C -1.071 0.503 0.089 54.5 -3.6 42.4
S -1.214 2.064 0.908 3.3 -4.3 -2.3
C -1.576 1.431 2.561 -19.3 -5.3 -23.7
O -2.462 2.661 0.400 -8.9 8.6 -0.9
H 2.460 1.008 -1.763 40.6 17.8 -8.6
H 0.754 1.198 -1.825 -7.9 6.6 -4.5
H 1.463 -0.392 -2.163 4.5 17.0 5.7
H 1.582 1.116 0.505 -4.6 -17.2 -6.3
H 2.557 -1.700 -0.218 1.3 -1.4 -2.4
H 2.590 -0.996 1.431 -0.9 7.3 -34.3
H 3.551 -0.286 0.115 12.0 4.6 -5.0
H 0.204 -0.709 1.392 1.9 0.0 4.4
H -0.772 -2.443 0.150 -0.9 -2.0 10.7
H 0.570 -2.130 -0.968 -24.0 5.1 9.2
H -2.212 -1.911 -1.568 21.3 21.0 2.5
H -0.976 -1.010 -2.487 -2.9 -2.3 16.7
H -2.660 0.736 -1.192 -11.8 1.6 -11.4
H -0.757 0.846 2.897 17.5 -12.6 8.2
H -2.482 0.822 2.450 4.5 5.0 5.2
H -1.726 2.280 3.196 -3.6 9.8 7.4

**[N-]=[N+]=N[C@@H]1CCC[C@H](Br)C1**

Energy above the relaxed shape: 5.7 kcal/mol

20
positions, forces
N -0.731 -0.905 3.607 11.2 -7.9 22.1
N -1.237 -0.702 2.622 -16.0 14.9 -38.1
N -1.913 -0.450 1.613 -7.6 -3.6 8.5
C -1.151 -0.130 0.383 23.7 -36.5 31.7
C -0.283 -1.329 -0.009 24.8 30.6 -7.7
C 0.477 -1.014 -1.303 29.5 3.1 6.3
C 1.345 0.279 -1.125 -9.9 -31.4 13.9
C 0.463 1.409 -0.726 -25.3 11.8 22.8
Br 1.513 3.042 -0.457 -0.9 -1.9 -0.7
C -0.321 1.092 0.599 21.8 33.7 -18.5
H -1.852 -0.007 -0.402 -22.3 8.6 -11.0
H 0.424 -1.582 0.786 3.3 7.6 1.0
H -0.849 -2.198 -0.127 -28.9 -29.0 -6.6
H 1.151 -1.865 -1.554 -11.0 13.6 1.3
H -0.187 -0.851 -2.148 -6.3 -3.6 -0.7
H 2.068 0.086 -0.325 1.0 2.9 -3.8
H 1.865 0.528 -2.021 10.9 0.8 -15.5
H -0.245 1.673 -1.530 6.4 -2.7 8.3
H -0.941 1.962 0.868 2.6 -7.8 -3.3
H 0.410 0.969 1.423 -6.9 -3.7 -10.1

**COc1ccc(CC(=N)CO)cc1**

Energy above the relaxed shape: 36.7 kcal/mol

26
positions, forces
C 1.798 -4.267 -0.385 52.2 0.8 53.6
O 2.229 -3.013 -0.852 -32.6 33.4 7.6
C 1.298 -1.946 -0.701 38.8 -12.4 -32.9
C 0.017 -2.058 -0.169 32.5 4.1 2.5
C -0.788 -0.896 -0.095 63.1 -4.7 -33.3
C -0.324 0.291 -0.619 13.9 14.9 -5.5
C -1.219 1.561 -0.526 31.6 -66.8 82.2
C -1.002 2.317 0.815 -11.6 -38.3 -46.3
N -0.253 1.884 1.721 -10.1 48.4 39.9
C -1.837 3.549 0.923 15.5 -37.8 86.8
O -1.537 4.204 2.144 -87.8 63.3 -49.4
C 1.057 0.336 -1.183 -92.4 105.4 -8.2
C 1.823 -0.716 -1.313 -19.8 -93.1 51.6
H 1.614 -4.254 0.727 8.0 2.5 -18.7
H 0.898 -4.559 -0.797 -39.8 -18.1 -31.1
H 2.643 -4.971 -0.570 -21.2 11.4 -0.8
H -0.286 -2.981 0.310 -2.9 2.2 -4.9
H -1.720 -1.035 0.304 -52.9 3.9 22.1
H -0.950 2.174 -1.267 11.7 57.1 -71.2
H -2.251 1.289 -0.525 -16.8 -4.0 -11.5
H 0.207 1.044 1.512 15.5 -30.8 -13.9
H -1.531 4.177 0.191 8.5 45.0 -62.6
H -2.896 3.282 0.874 1.9 4.0 -3.1
H -0.909 3.771 2.611 69.9 -59.4 44.8
H 1.335 1.334 -1.652 -3.5 -30.1 18.5
H 2.807 -0.709 -1.657 28.3 -0.9 -16.3

**C/C(Cl)=C/OC(F)(F)F**

Energy above the relaxed shape: 146.2 kcal/mol

13
positions, forces
C -0.082 -2.185 1.189 111.9 120.6 -86.2
C -0.660 -0.865 0.264 -270.0 -454.6 286.2
Cl -2.185 -1.140 0.160 -145.0 0.1 -22.0
C 0.089 -0.196 -0.152 457.0 502.7 -276.7
O -0.480 1.017 -1.057 -12.6 0.0 13.2
C 0.225 2.255 -1.210 -224.6 -33.5 151.2
F 1.207 2.019 -1.777 229.7 -17.8 -127.3
F -0.550 3.138 -1.861 8.7 -14.0 11.8
F 0.477 2.754 0.049 0.4 4.7 -22.0
H 0.970 -1.880 1.485 -16.5 -11.3 -15.5
H -0.511 -2.087 2.059 -75.9 -12.8 96.4
H -0.001 -3.000 0.568 -14.9 -46.3 -19.2
H 1.204 0.114 -0.120 -48.2 -37.7 10.1

**C=C(C)[C@@H](CO)CCc1ccccc1**

Energy above the relaxed shape: 16.0 kcal/mol

32
positions, forces
C -1.214 2.750 1.952 -0.1 -0.7 -0.4
C -1.273 1.463 1.592 0.2 0.6 0.2
C -2.512 0.878 0.979 -0.3 0.5 -0.2
C -0.107 0.537 1.847 -0.1 0.4 0.4
C -0.404 -0.347 3.060 0.8 0.0 -0.4
O -0.603 0.402 4.242 0.3 -0.5 0.3
C 0.251 -0.326 0.639 -0.6 -0.9 -0.1
C 0.658 0.497 -0.583 0.6 0.1 -0.3
C 1.024 -0.381 -1.747 -0.5 0.8 1.0
C 2.331 -0.836 -1.913 -5.1 -4.6 -7.7
C 2.661 -1.695 -2.957 -14.4 -30.3 -46.1
C 1.712 -2.191 -3.950 -61.3 161.7 197.3
C 0.374 -1.662 -3.697 37.4 -31.6 -30.0
C 0.051 -0.804 -2.652 9.0 -4.5 -2.8
H -0.314 3.167 2.384 0.1 0.2 0.1
H -2.055 3.415 1.809 0.0 -0.1 0.0
H -2.857 0.004 1.532 0.0 -0.3 0.1
H -3.317 1.611 0.961 0.0 -0.1 -0.1
H -2.326 0.552 -0.046 0.0 -0.1 0.1
H 0.758 1.152 2.107 0.1 0.0 0.0
H -1.270 -0.985 2.853 -0.3 -0.3 -0.1
H 0.449 -0.998 3.250 -0.2 0.1 0.0
H -1.181 1.138 4.021 -0.5 0.6 -0.1
H 1.076 -0.990 0.911 0.0 0.0 0.0
H -0.589 -0.975 0.375 0.3 0.2 0.2
H -0.157 1.166 -0.864 -0.1 0.1 -0.1
H 1.507 1.131 -0.317 0.0 0.0 0.0
H 3.098 -0.512 -1.220 0.4 -1.0 -1.3
H 3.680 -2.035 -3.073 4.0 2.0 4.1
H 1.935 -2.778 -4.663 35.6 -93.7 -114.2
H -0.391 -1.977 -4.393 -5.4 2.3 1.2
H -0.967 -0.454 -2.539 0.1 -0.9 -1.3

**C=C[C@@H](CF)S/C=C/Cc1ccccc1**

Energy above the relaxed shape: 245.0 kcal/mol

30
positions, forces
C -0.012 1.843 -1.584 96.1 -5.6 -28.6
C 0.975 1.141 -2.293 -56.9 96.0 79.0
C 0.583 -0.108 -2.704 -19.9 -175.3 -106.5
C 1.087 -0.524 -4.120 117.3 121.5 -12.3
F 0.650 0.463 -4.997 -35.8 -20.5 -22.5
S 1.494 -1.564 -2.026 -12.9 19.8 113.3
C 0.991 -1.156 -0.160 -24.4 -163.4 32.0
C 0.557 -2.227 0.828 80.2 17.0 -195.7
C -0.131 -1.986 2.057 71.6 -82.3 38.0
C -0.512 -0.631 2.105 -34.3 69.0 78.6
C 0.375 0.173 2.705 -76.0 126.4 6.7
C -0.277 1.808 2.926 580.7 -193.4 173.9
C -1.300 1.993 2.496 -485.2 144.7 -170.0
C -2.383 1.081 1.907 103.0 -12.3 54.2
C -1.919 -0.176 1.975 3.4 -110.4 -98.8
H -1.015 1.694 -1.340 -32.5 -30.4 -8.3
H 0.334 2.692 -1.081 12.2 35.9 10.5
H 2.033 1.492 -2.344 -26.5 -9.4 -0.7
H -0.508 -0.547 -2.788 38.4 45.7 20.8
H 2.301 -0.273 -4.362 -54.9 -14.5 43.6
H 1.199 -1.525 -4.388 -41.2 -40.8 -23.0
H 0.596 -0.238 0.047 -6.8 62.9 -1.0
H 0.770 -3.278 0.316 -12.3 44.7 42.4
H -0.815 -2.780 2.190 -36.5 -9.0 1.1
H 0.658 -2.319 2.890 -33.6 25.2 -26.1
H 1.319 0.001 3.130 25.2 -12.5 2.3
H 0.772 2.382 3.350 -91.3 -18.0 -25.2
H -1.580 3.039 2.668 -18.1 1.4 -13.0
H -3.387 1.240 1.717 -34.6 25.1 -7.7
H -2.431 -1.141 1.395 5.7 62.5 42.8